Computed bond strengths (isolated molecules, 298.15 K, ±0.4 kcal/mol):

**CCC=NCC(=O)O**

bond: radicals formed | bond dissociation enthalpy (kcal/mol)
- C-C: methyl radical, [CH3] + [CH2]C=NCC(=O)O | 78.6
- C-C: ethyl radical, [CH2]C + [CH]=NCC(=O)O | 91.8
- C-N: CCC=[N] + [CH2]C(=O)O | 69.9
- C-C: [CH2]N=CCC + O=[C]O | 80.2
- C-O: CCC=NC[C]=O + hydroxyl radical, [OH] | 109.8
- C-H: [CH2]CC=NCC(=O)O + hydrogen atom, [H] | 101.7
- C-H: C[CH]C=NCC(=O)O + hydrogen atom, [H] | 88.5
- C-H: CC[C]=NCC(=O)O + hydrogen atom, [H] | 98.0
- C-H: CCC=N[CH]C(=O)O + hydrogen atom, [H] | 83.6
- O-H: CCC=NCC([O])=O + hydrogen atom, [H] | 110.5

**[SiH3][SiH2]CS**

- Si-Si: [SiH3] + [SiH2]CS | 77.3
- C-Si: [SiH2][SiH3] + [CH2]S | 77.3
- C-S: [CH2][SiH2][SiH3] + sulfanyl radical, [SH] | 71.8
- Si-H: [SiH2][SiH2]CS + hydrogen atom, [H] | 88.8
- Si-H: [SiH3][SiH]CS + hydrogen atom, [H] | 89.1
- C-H: [SiH3][SiH2][CH]S + hydrogen atom, [H] | 89.2
- S-H: [SiH3][SiH2]C[S] + hydrogen atom, [H] | 84.6